**Electron affinities of radicals, computed (gas phase, 298.15 K, ±0.5 kcal/mol)**

radical: anion, electron affinity (kcal/mol)
[C]#CCCC(=O)C=CO: [C-]#CCCC(=O)C=CO, 74.0
C#CC[CH]C(=O)C=CO: C#CC[CH-]C(=O)C=CO, 54.5
C#CCCC(=O)C=C[O]: C#CCCC(=O)C=C[O-], 70.1
C=C(C)C([O])=CC(C)=O: C=C(C)C([O-])=CC(C)=O, 65.7
[CH2]C(=O)C=C(O)C(=C)C: C=C(C)C(O)=CC([CH2-])=O, 55.1
C=C(C)[CH]C(=O)C=CO: C=C(C)[CH-]C(=O)C=CO, 50.8
C=C(C)CC(=O)C=C[O]: C=C(C)CC(=O)C=C[O-], 68.4
C=C[CH]C(=O)C=CO: C=C[CH-]C(=O)C=CO, 50.8
C=CCC(=O)C=C[O]: C=CCC(=O)C=C[O-], 69.3
CC#C[CH]C(=O)C=CO: CC#C[CH-]C(=O)C=CO, 52.5
CC#CCC(=O)C=C[O]: CC#CCC(=O)C=C[O-], 67.9
CC(=O)C=C([NH])O: CC(=O)C=C([NH-])O, 63.9
CC(=O)C=C(N)[O]: CC(=O)C=C(N)[O-], 64.0